Bond strengths, calculated (isolated molecules, 298.15 K, machine-learned potential, ±0.5 kcal/mol)

OCc1ccc(F)cc1

bond: radicals formed, bond dissociation enthalpy (kcal/mol)
C-O: [OH] + [CH2]c1ccc(F)cc1, 80.6
C-C: [CH2]O + Fc1cc[c]cc1, 99.0
C-F: OCc1cc[c]cc1 + [F], 125.8
O-H: [O]Cc1ccc(F)cc1 + [H], 104.5
C-H: O[CH]c1ccc(F)cc1 + [H], 82.8
C-H: OCc1[c]cc(F)cc1 + [H], 112.1
C-H: OCc1c[c]c(F)cc1 + [H], 114.5

OOc1ccc(F)cc1

O-O: [OH] + [O]c1ccc(F)cc1, 21.2
C-O: [O]O + Fc1cc[c]cc1, 83.1
C-F: OOc1cc[c]cc1 + [F], 126.4
O-H: [O]Oc1ccc(F)cc1 + [H], 85.8
C-H: OOc1[c]cc(F)cc1 + [H], 114.6
C-H: OOc1c[c]c(F)cc1 + [H], 115.2

Brc1ccc(Br)o1

C-Br: [Br] + Brc1cc[c]o1, 86.0
C-H: Brc1[c]cc(Br)o1 + [H], 121.1